Distorted molecules, calculated forces (eV/Å, ±0.009) and positions (Å). Atoms in the order of the SMILES, hydrogens last

**COC(=O)/C(C)=C\[N+](=O)[O-]**

Energy above the relaxed shape: 1.715 eV

atom Fx Fy Fz x y z
C1 -2.828 -2.338 0.507 1.078 -1.930 -1.613
O2 1.159 1.584 -1.054 0.122 -1.258 -0.721
C3 -9.212 -6.630 6.305 0.417 0.112 -0.680
O4 8.913 5.664 -6.732 1.175 0.658 -1.243
C5 2.114 -2.162 5.306 -0.563 0.823 0.210
C6 -0.324 1.170 -3.154 -1.667 1.510 -0.346
C7 -3.442 1.801 -0.821 -0.358 0.753 1.602
N8 3.459 -0.657 3.057 0.627 -0.005 2.243
O9 -0.896 0.203 -3.322 0.625 -0.059 3.542
O10 -1.586 0.383 0.150 1.603 -0.461 1.608
H11 1.374 1.837 -0.128 0.645 -3.012 -1.576
H12 -0.279 0.373 -0.140 1.046 -1.586 -2.635
H13 1.096 -0.191 0.556 2.053 -1.812 -1.235
H14 -0.633 -0.586 0.499 -1.253 2.250 -1.089
H15 -0.756 0.883 1.399 -2.287 2.014 0.321
H16 0.111 -0.070 -0.218 -2.311 0.822 -0.895
H17 1.732 -1.264 -2.209 -1.069 1.274 2.412

**CC(=O)OC(=O)CCC=O**

Energy above the relaxed shape: 1.286 eV

atom Fx Fy Fz x y z
C1 -3.859 1.336 -2.901 0.214 2.434 -1.064
C2 4.704 -2.010 5.873 1.189 2.236 -0.116
O3 -0.957 0.977 -1.634 2.108 2.890 0.311
O4 -1.225 -1.335 -2.153 1.097 1.043 0.711
C5 -0.056 2.420 8.950 0.805 -0.184 0.002
O6 0.491 -1.043 -7.006 0.917 -0.287 -1.113
C7 -1.689 1.775 -2.726 0.447 -1.241 1.063
C8 -1.453 -2.383 3.471 -0.532 -2.143 0.396
C9 0.565 -1.421 -0.770 -1.836 -1.506 0.046
O10 -0.925 1.769 0.141 -1.948 -0.327 0.142
H11 0.166 -0.265 -0.209 0.062 3.516 -1.173
H12 0.862 0.061 -0.119 -0.774 2.009 -0.774
H13 0.018 0.058 0.142 0.487 2.008 -2.031
H14 -0.096 0.644 0.987 -0.030 -0.769 1.877
H15 2.015 -1.290 0.819 1.323 -1.706 1.319
H16 1.000 -1.035 -2.319 -0.154 -2.603 -0.437
H17 0.046 1.314 -1.056 -0.734 -3.043 1.105
H18 0.389 0.426 0.512 -2.625 -2.161 -0.426